**Geometry of O=Cc1ccncc1F, C6H4FNO, calculated (isolated molecules, Å, at the energy minimum)**

Rotational constants (GHz): 2.650, 1.566, 0.984

13
O=Cc1ccncc1F
H 0.4844 -0.4527 2.0946
O 2.3628 1.1555 1.3955
C 1.7848 1.1429 0.3340
C -1.2660 -0.4115 -1.2841
C -1.1529 -1.1548 0.8756
C 0.5490 0.3484 0.1118
C -0.0003 -0.4304 1.1292
C -0.1137 0.3396 -1.1039
H -1.7712 -0.4063 -2.2404
H 2.1501 1.7243 -0.5229
N -1.7818 -1.1520 -0.3071
F 0.3542 1.0639 -2.1287
H -1.5994 -1.7669 1.6464